Calculated electron affinities of radicals (isolated molecules, 298.15 K, ±0.7 kcal/mol)

radical: anion | electron affinity (kcal/mol)
C#Cc1cnc(C#Cc2ccc(F)cc2S([CH2])(=O)=O)c(F)n1: C#Cc1cnc(C#Cc2ccc(F)cc2S([CH2-])(=O)=O)c(F)n1 | 62.6